**Calculated reaction energies (isolated molecules, 298.15 K, machine-learned potential, ±0.03 eV)**

reaction                                           ΔH (eV)  Gibbs energy of reaction (eV)
O=NC(Cl)CCl + Cl → CC(Cl)N=O + ClCl                1.096    1.072
COC(=O)CC(N)CC(C)=O + O → CC(=O)CC(N)CC(=O)O + CO  0.150    0.118